Conformers, computed (gas phase, atoms numbered as in the SMILES, hydrogens last, from a machine-learned potential, ±0.004 eV)

**NS(=O)(=O)[C@@H]1CC[C@@H]2N[C@]2(C(F)(F)F)C1**

conformer: shape | energy above the lowest (eV)
1: H16-N1-S2-O3 0°; N1-S2-C5-C6 61°; N9-C10-C11-F12 36° | 0.000
2: H16-N1-S2-O3 -127°; N1-S2-C5-C6 -64°; N9-C10-C11-F12 -85° | 0.019
3: H16-N1-S2-O3 128°; N1-S2-C5-C6 -178°; N9-C10-C11-F12 39° | 0.071
4: H16-N1-S2-O3 5°; N1-S2-C5-C6 61°; N9-C10-C11-F12 159° | 0.086
5: H16-N1-S2-O3 132°; N1-S2-C5-C6 -64°; N9-C10-C11-F12 -83° | 0.090

**NS(=O)(=O)[C@@H]1CC[C@@H]2NC[C@H](C(=O)[N+](=O)[O-])[C@@H]2CCN1**

1: H21-N1-S2-O3 131°; N1-S2-C5-C6 -67°; C10-C11-C12-O13 0°; C11-C12-N14-O15 147° | 0.000
2: H21-N1-S2-O3 129°; N1-S2-C5-C6 179°; C10-C11-C12-O13 1°; C11-C12-N14-O15 131° | 0.013
3: H21-N1-S2-O3 127°; N1-S2-C5-C6 54°; C10-C11-C12-O13 0°; C11-C12-N14-O15 -36° | 0.036
4: H21-N1-S2-O3 8°; N1-S2-C5-C6 67°; C10-C11-C12-O13 -4°; C11-C12-N14-O15 159° | 0.039
5: H21-N1-S2-O3 -6°; N1-S2-C5-C6 -57°; C10-C11-C12-O13 -4°; C11-C12-N14-O15 159° | 0.062

**NS(=O)(=O)[C@@H]1CC[C@@H]2NCC[C@H]2O1**

1: H14-N1-S2-O3 -174°; N1-S2-C5-C6 -179°; S2 on C5 axial; N9 on C8 equatorial; C11 on C12 equatorial | 0.000
2: H14-N1-S2-O3 -175°; N1-S2-C5-C6 -179°; S2 on C5 axial; N9 on C8 equatorial; C11 on C12 equatorial | 0.020
3: H14-N1-S2-O3 -125°; N1-S2-C5-C6 -70°; S2 on C5 axial; N9 on C8 equatorial; C11 on C12 equatorial | 0.084
4: H14-N1-S2-O3 -124°; N1-S2-C5-C6 -69°; S2 on C5 axial; N9 on C8 equatorial; C11 on C12 equatorial | 0.106
5: H14-N1-S2-O3 -128°; N1-S2-C5-C6 53°; S2 on C5 axial; N9 on C8 equatorial; C11 on C12 equatorial | 0.148